**Computed isomers (gas phase, 298.15 K)**

C9H12O2 (±2 kJ/mol):

isomer,enthalpy above the lowest of these (kJ/mol)
C#CCC[C@@H](C=C)OC(C)=O,0
C#CCC(=O)OCC1CCC1,41

C5H9FO (±0.7 kJ/mol):

isomer,enthalpy above the lowest of these (kJ/mol)
CO[C@@H]1C[C@@H]1CF,0
CO[C@@H]1C[C@H]1CF,0

C7H13NO (±0.8 kJ/mol):

isomer,enthalpy above the lowest of these (kJ/mol)
CC(=O)/N=C/C(C)(C)C,0
CC(=O)/N=C\C(C)(C)C,14

C5H8ClN (±0.7 kJ/mol):

isomer,enthalpy above the lowest of these (kJ/mol)
C=C(C)C/N=C\Cl,0
C=C(C)C/N=C/Cl,9

C9H15NO (±0.9 kJ/mol):

isomer,enthalpy above the lowest of these (kJ/mol)
C=C[C@@H](N)C[C@@H](C=C)[C@@H]1CO1,0
C=C[C@@H](N)C[C@H](C=C)[C@H]1CO1,2
C=C[C@@H](N)C[C@H](C=C)[C@@H]1CO1,2
C=C[C@@H](N)C[C@@H](C=C)[C@H]1CO1,4

C13H20N2O4S2 (±4 kJ/mol):

isomer,enthalpy above the lowest of these (kJ/mol)
CC(C)[C@@H]1CC[C@H]1NS(=O)(=O)c1ccccc1S(N)(=O)=O,0
N[C@@H]1[C@H]2CCCC[C@@H]2CO[C@@H]1Sc1coc(S(N)(=O)=O)c1,23
COC(=O)[C@@H]1C[C@@]2(C(N)=O)CC[C@@]2(/C=N/O)S[C@]1(C)SC,69

C5H8O (±0.7 kJ/mol):

isomer,enthalpy above the lowest of these (kJ/mol)
C=C/C=C/CO,0
C=C/C=C\CO,7

C12H13NO3 (±3 kJ/mol):

isomer,enthalpy above the lowest of these (kJ/mol)
COC(=O)[C@@H]1NC(=O)[C@H]1Cc1ccccc1,0
C=C[C@@H](O/C=C\c1ccncc1)OC(C)=O,112